A relaxed molecule: calculated positions (Å); atoms in the order of the SMILES, hydrogens last

atom x y z
N1 -0.731 -3.134 -0.433
C2 -0.360 -2.320 0.299
C3 0.139 -1.273 1.192
C4 1.090 -0.315 0.460
C5 0.392 0.440 -0.639
N6 0.635 0.292 -1.889
B7 -0.739 1.509 -0.320
O8 -1.078 1.745 0.976
O9 -1.335 2.161 -1.340
H10 0.654 -1.750 2.024
H11 -0.709 -0.722 1.597
H12 1.470 0.393 1.196
H13 1.935 -0.873 0.052
H14 1.360 -0.407 -2.059
H15 -1.763 2.412 1.056
H16 -0.960 1.841 -2.171

Bonds of each atom but hydrogen, with their lengths:
N1: C2 1.156
C2: N1 1.156, C3 1.464
C3: C2 1.464, C4 1.536, H10 1.089, H11 1.089
C4: C3 1.536, C5 1.505, H12 1.090, H13 1.092
C5: C4 1.505, N6 1.282, B7 1.589
N6: C5 1.282, H14 1.021
B7: C5 1.589, O8 1.360, O9 1.349
O8: B7 1.360, H15 0.959
O9: B7 1.349, H16 0.966

Double bond: C5=N6
Triple bond: N1#C2

SMILES: N#CCCC(=N)B(O)O